## Isomers, computed (isolated molecules, 298.15 K)

### C7H10NOP (±0.5 kcal/mol)

isomer: relative enthalpy (kcal/mol)
CP(C)(=O)c1ccccn1 (2-dimethylphosphorylpyridine): 0.0
CP(C)c1ccnc(O)c1: 25.3
CP(C)Oc1cccnc1: 27.8
CP(C)c1ccc(C=O)[nH]1: 33.7
N[P@@H]COc1ccccc1: 40.1
OC[P@@H]Cc1ccncc1: 45.7
OCC[P@@H]c1ccncc1: 46.3

### C6H7F3 (±0.19 kcal/mol)

FC(F)/C=C/[C@@H]1C[C@@H]1F: 0.0
FC(F)/C=C/[C@@H]1C[C@H]1F: 0.3
FC(F)/C=C\[C@@H]1C[C@H]1F: 2.8
FC(F)/C=C\[C@@H]1C[C@@H]1F: 3.3

### C9H15F (±0.2 kcal/mol)

CC(C)(C)/C=C/C=C/CF: 0.0
CC(C)(C)/C=C/C=C\CF: 1.6
CC(C)(C)/C=C\C=C\CF: 4.2
CC(C)(C)/C=C\C=C/CF: 6.2